## Heats of reaction (computed, gas phase, 298.15 K, machine-learned potential, ±0.7 kcal/mol)

reaction: type | reaction enthalpy (kcal/mol) | Gibbs energy of reaction (kcal/mol)
COc1ccc(CN)nc1 + ClCl (chlorine) → NCc1ccc(OCCl)cn1 + Cl (hydrogen chloride): chlorination of a saturated carbon | -29.9 | -29.2
COc1ccc(CN)nc1 + O[N+](=O)[O-] (nitric acid) → COc1cnc(CN)cc1[N+](=O)[O-] + O (water): nitration of the aromatic ring with nitric acid | -23.3 | -22.2
COc1ccc(CN)nc1 + O[N+](=O)[O-] (nitric acid) → COc1cnc(CN)c([N+](=O)[O-])c1 + O (water): nitration of the aromatic ring with nitric acid | -27.2 | -25.3
COc1ccc(CN)nc1 + ClCl (chlorine) → COc1ccc(C(N)Cl)nc1 + Cl (hydrogen chloride): chlorination of a saturated carbon | -35.1 | -34.2
COc1ccc(CO)nc1 → COc1ccc(C=O)nc1 + [H][H] (hydrogen): loss of hydrogen from the alcohol | 16.2 | 7.7
COc1ccc(CO)nc1 + ClCl (chlorine) → COc1ccc(C(O)Cl)nc1 + Cl (hydrogen chloride): chlorination of a saturated carbon | -33.9 | -32.9
COc1ccc(CO)nc1 + ClCl (chlorine) → COc1cnc(CO)c(Cl)c1 + Cl (hydrogen chloride): chlorination of the aromatic ring | -28.8 | -28.1
COc1ccc(CO)nc1 + O[N+](=O)[O-] (nitric acid) → COc1ccc(CO)nc1[N+](=O)[O-] + O (water): nitration of the aromatic ring with nitric acid | -23.6 | -22.7
COc1ccc(Cc2ccccc2)nc1 + ClCl (chlorine) → ClCOc1ccc(Cc2ccccc2)nc1 + Cl (hydrogen chloride): chlorination of a saturated carbon | -29.8 | -29.0
COc1ccc(Cc2ccccc2)nc1 + ClCl (chlorine) → COc1ccc(Cc2ccccc2)nc1Cl + Cl (hydrogen chloride): chlorination of the aromatic ring | -29.7 | -28.9
COc1ccc(Cc2ccccc2)nc1 + C (methane) → COc1ccc(C)nc1 + Cc1ccccc1 (toluene): exchange of groups with methane | 2.9 | -1.0
COc1ccc(Cc2ccccc2)nc1 + ClCl (chlorine) → COc1cnc(Cc2ccccc2)c(Cl)c1 + Cl (hydrogen chloride): chlorination of the aromatic ring | -29.1 | -28.3
COc1ccc(Cl)cn1 + O[N+](=O)[O-] (nitric acid) → COc1ncc(Cl)cc1[N+](=O)[O-] + O (water): nitration of the aromatic ring with nitric acid | -22.3 | -21.1
COc1ccc(Cl)cn1 + O[N+](=O)[O-] (nitric acid) → COc1cc([N+](=O)[O-])c(Cl)cn1 + O (water): nitration of the aromatic ring with nitric acid | -21.6 | -20.4
COc1ccc(Cl)cn1 + ClCl (chlorine) → ClCOc1ccc(Cl)cn1 + Cl (hydrogen chloride): chlorination of a saturated carbon | -29.2 | -28.6
COc1ccc(Cl)cn1 + ClCl (chlorine) → COc1cc(Cl)c(Cl)cn1 + Cl (hydrogen chloride): chlorination of the aromatic ring | -27.3 | -26.7
COc1ccc(F)nc1 + ClCl (chlorine) → COc1cnc(F)cc1Cl + Cl (hydrogen chloride): chlorination of the aromatic ring | -27.0 | -26.5
COc1ccc(F)nc1 + O[N+](=O)[O-] (nitric acid) → COc1cnc(F)cc1[N+](=O)[O-] + O (water): nitration of the aromatic ring with nitric acid | -21.5 | -20.4
COc1ccc(F)nc1 + O[N+](=O)[O-] (nitric acid) → COc1ccc(F)nc1[N+](=O)[O-] + O (water): nitration of the aromatic ring with nitric acid | -22.9 | -22.0
COc1ccc(F)nc1 + ClCl (chlorine) → Fc1ccc(OCCl)cn1 + Cl (hydrogen chloride): chlorination of a saturated carbon | -29.4 | -28.8
COc1ccc(N(C)C)cn1 + O[N+](=O)[O-] (nitric acid) → COc1ncc(N(C)C)cc1[N+](=O)[O-] + O (water): nitration of the aromatic ring with nitric acid | -24.5 | -23.4
COc1ccc(N(C)C)cn1 + ClCl (chlorine) → COc1ccc(N(C)CCl)cn1 + Cl (hydrogen chloride): chlorination of a saturated carbon | -33.2 | -32.7
COc1ccc(N(C)C)cn1 + ClCl (chlorine) → CN(C)c1ccc(OCCl)nc1 + Cl (hydrogen chloride): chlorination of a saturated carbon | -29.9 | -29.3
COc1ccc(N(C)C)cn1 + O[N+](=O)[O-] (nitric acid) → COc1ccc(N(C)C)c([N+](=O)[O-])n1 + O (water): nitration of the aromatic ring with nitric acid | -26.1 | -25.0
COc1ccc(NC(C)=O)cn1 + ClCl (chlorine) → COc1ncc(NC(C)=O)cc1Cl + Cl (hydrogen chloride): chlorination of the aromatic ring | -26.9 | -26.4
COc1ccc(NC(C)=O)cn1 + O[N+](=O)[O-] (nitric acid) → COc1ccc(NC(C)=O)c([N+](=O)[O-])n1 + O (water): nitration of the aromatic ring with nitric acid | -30.7 | -28.8
COc1ccc(NC(C)=O)cn1 + O (water) → CC(=O)O (acetic acid) + COc1ccc(N)cn1: hydrolysis of the C(=O)-N bond | 2.3 | 0.9
COc1ccc(NC(C)=O)cn1 + ClCl (chlorine) → COc1ccc(NC(=O)CCl)cn1 + Cl (hydrogen chloride): chlorination of a saturated carbon | -27.0 | -25.8
COc1ccc(NC(C)=O)nc1 + ClCl (chlorine) → COc1ccc(NC(C)=O)nc1Cl + Cl (hydrogen chloride): chlorination of the aromatic ring | -29.4 | -28.8
COc1ccc(NC(C)=O)nc1 + ClCl (chlorine) → COc1cnc(NC(C)=O)c(Cl)c1 + Cl (hydrogen chloride): chlorination of the aromatic ring | -24.8 | -23.6
COc1ccc(NC(C)=O)nc1 + C (methane) → CC (ethane) + COc1ccc(NC=O)nc1: exchange of groups with methane | 8.8 | 8.8
COc1ccc(NC(C)=O)nc1 + O[N+](=O)[O-] (nitric acid) → COc1ccc(NC(C)=O)nc1[N+](=O)[O-] + O (water): nitration of the aromatic ring with nitric acid | -24.7 | -23.7
COc1ccc(O)cn1 + ClCl (chlorine) → COc1ncc(O)cc1Cl + Cl (hydrogen chloride): chlorination of the aromatic ring | -26.9 | -26.5
COc1ccc(O)cn1 + O[N+](=O)[O-] (nitric acid) → COc1ccc(O)c([N+](=O)[O-])n1 + O (water): nitration of the aromatic ring with nitric acid | -34.0 | -32.0
COc1ccc(O)cn1 + ClCl (chlorine) → COc1cc(Cl)c(O)cn1 + Cl (hydrogen chloride): chlorination of the aromatic ring | -29.8 | -29.2
COc1ccc(O)cn1 + ClCl (chlorine) → Oc1ccc(OCCl)nc1 + Cl (hydrogen chloride): chlorination of a saturated carbon | -29.8 | -29.3
COc1ccc(OC(C)=O)cn1 + O (water) → CC(=O)O (acetic acid) + COc1ccc(O)cn1: hydrolysis of the C(=O)-O bond | -1.2 | -2.5
COc1ccc(OC(C)=O)cn1 + ClCl (chlorine) → CC(=O)Oc1ccc(OCCl)nc1 + Cl (hydrogen chloride): chlorination of a saturated carbon | -29.1 | -28.5
COc1ccc(OC(C)=O)cn1 + O[N+](=O)[O-] (nitric acid) → COc1ccc(OC(C)=O)c([N+](=O)[O-])n1 + O (water): nitration of the aromatic ring with nitric acid | -26.3 | -24.6
COc1ccc(OC(C)=O)cn1 + ClCl (chlorine) → COc1ncc(OC(C)=O)cc1Cl + Cl (hydrogen chloride): chlorination of the aromatic ring | -26.7 | -26.1
COc1ccc(OC)nc1 + ClCl (chlorine) → COc1cnc(OC)c(Cl)c1 + Cl (hydrogen chloride): chlorination of the aromatic ring | -27.1 | -26.6
COc1ccc(OC)nc1 + ClCl (chlorine) → COc1cc(Cl)c(OC)cn1 + Cl (hydrogen chloride): chlorination of the aromatic ring | -27.5 | -27.1
COc1ccc(OC)nc1 + O[N+](=O)[O-] (nitric acid) → COc1cc([N+](=O)[O-])c(OC)cn1 + O (water): nitration of the aromatic ring with nitric acid | -22.9 | -21.8
COc1ccc(OC)nc1 + ClCl (chlorine) → COc1ccc(OCCl)cn1 + Cl (hydrogen chloride): chlorination of a saturated carbon | -30.0 | -29.4
COc1ccc(S(C)(=O)=O)cn1 + O[N+](=O)[O-] (nitric acid) → COc1ncc(S(C)(=O)=O)cc1[N+](=O)[O-] + O (water): nitration of the aromatic ring with nitric acid | -21.5 | -20.2
COc1ccc(S(C)(=O)=O)cn1 + O[N+](=O)[O-] (nitric acid) → COc1cc([N+](=O)[O-])c(S(C)(=O)=O)cn1 + O (water): nitration of the aromatic ring with nitric acid | -21.6 | -19.9
COc1ccc(S(C)(=O)=O)cn1 + ClCl (chlorine) → COc1ccc(S(=O)(=O)CCl)cn1 + Cl (hydrogen chloride): chlorination of a saturated carbon | -23.3 | -22.5
COc1ccc(S(C)(=O)=O)cn1 + ClCl (chlorine) → COc1ccc(S(C)(=O)=O)c(Cl)n1 + Cl (hydrogen chloride): chlorination of the aromatic ring | -27.5 | -26.6